# Tautomeric equilibria, computed (gas phase, 298.15 K, ±0.5 kcal/mol)

tautomer A	tautomer B	ΔH (A to B) (kcal/mol)	ΔG (A to B) (kcal/mol)	B at equilibrium (%)
O=CC1CC(CO)C(=O)O1	OC=C1CC(CO)=C(O)O1	28.7	28.3	<1
O=CC1CC(CO)C(=O)O1	O=CC1CC(CO)=C(O)O1	22.9	22.4	<1
O=CC1CC(CO)C(=O)O1	O=C1OC(=CO)CC1CO	6.5	7.0	<1